Computed electron affinities of radicals (gas phase, 298.15 K, machine-learned potential, ±0.5 kcal/mol):

| radical | anion | electron affinity (kcal/mol) |
| --- | --- | --- |
| CC(C)C12CC[N]C1CNC2F | CC(C)C12CC[N-]C1CNC2F | 21.9 |
| COC1[CH]C(=O)N(Br)C1 | COC1[CH-]C(=O)N(Br)C1 | 54.2 |